Bond dissociation enthalpy by substituent, computed (isolated molecules, 298.15 K, ±2 kJ/mol):

substituent: molecule; product; bond dissociation enthalpy (kJ/mol)
isopropyl: CC(C)COCOCS(C)(=O)=O; CC(C)COCO[CH]S(C)(=O)=O + [H]; 401
H: COCOCS(C)(=O)=O; COCO[CH]S(C)(=O)=O + [H]; 404
fluoro: CS(=O)(=O)COCOCF; CS(=O)(=O)[CH]OCOCF + [H]; 404
cyclopropyl: CS(=O)(=O)COCOCC1CC1; CS(=O)(=O)[CH]OCOCC1CC1 + [H]; 407
vinyl: C=CCOCOCS(C)(=O)=O; C=CCOCO[CH]S(C)(=O)=O + [H]; 408
methoxy: COCOCOCS(C)(=O)=O; COCOCO[CH]S(C)(=O)=O + [H]; 408
dihydroxyboryl: CS(=O)(=O)COCOCB(O)O; CS(=O)(=O)[CH]OCOCB(O)O + [H]; 409

tert-butyl: COC(C)(C)CC(C)(C)C; [CH2]C(C)(CC(C)(C)C)OC + [H]; 424
trifluoromethyl: COC(C)(C)CC(F)(F)F; [CH2]C(C)(CC(F)(F)F)OC + [H]; 426
phenyl: COC(C)(C)Cc1ccccc1; [CH2]C(C)(Cc1ccccc1)OC + [H]; 427
ethyl: CCCC(C)(C)OC; [CH2]C(C)(CCC)OC + [H]; 427
H: COC(C)(C)C; [CH2]C(C)(C)OC + [H]; 427
formyl: COC(C)(C)CC=O; [CH2]C(C)(CC=O)OC + [H]; 427
dimethylamino: COC(C)(C)CN(C)C; [CH2]C(C)(CN(C)C)OC + [H]; 427
hydroxymethyl: COC(C)(C)CCO; [CH2]C(C)(CCO)OC + [H]; 427
cyclopropyl: COC(C)(C)CC1CC1; [CH2]C(C)(CC1CC1)OC + [H]; 427
aminomethyl: COC(C)(C)CCN; [CH2]C(C)(CCN)OC + [H]; 427
isopropyl: COC(C)(C)CC(C)C; [CH2]C(C)(CC(C)C)OC + [H]; 427
carboxy: COC(C)(C)CC(=O)O; [CH2]C(C)(CC(=O)O)OC + [H]; 428
hydroxy: COC(C)(C)CO; [CH2]C(C)(CO)OC + [H]; 428
methoxycarbonyl: COC(=O)CC(C)(C)OC; [CH2]C(C)(CC(=O)OC)OC + [H]; 428
benzyl: COC(C)(C)CCc1ccccc1; [CH2]C(C)(CCc1ccccc1)OC + [H]; 428
methylsulfonyl: COC(C)(C)CS(C)(=O)=O; [CH2]C(C)(CS(C)(=O)=O)OC + [H]; 428
mercapto: COC(C)(C)CS; [CH2]C(C)(CS)OC + [H]; 428
ethynyl: C#CCC(C)(C)OC; C#CCC([CH2])(C)OC + [H]; 428
chloro: COC(C)(C)CCl; [CH2]C(C)(CCl)OC + [H]; 428
acetoxy: COC(C)(C)COC(C)=O; [CH2]C(C)(COC(C)=O)OC + [H]; 429